# Enthalpies of homolysis (calculated, gas phase, 298.15 K, ±0.5 kcal/mol)

## CCCCc1ccc(Cl)cc1

bond: radicals formed | enthalpy of homolysis (kcal/mol)
- C-C: [CH2]CC + [CH2]c1ccc(Cl)cc1 | 77.0
- C-H: CCC[CH]c1ccc(Cl)cc1 + [H] (hydrogen atom) | 87.7
- C-C: [CH2]C (ethyl radical) + [CH2]Cc1ccc(Cl)cc1 | 89.1
- C-C: [CH3] (methyl radical) + [CH2]CCc1ccc(Cl)cc1 | 89.5
- C-Cl: CCCCc1cc[c]cc1 + [Cl] (chlorine atom) | 97.3
- C-H: C[CH]CCc1ccc(Cl)cc1 + [H] (hydrogen atom) | 98.8
- C-H: CC[CH]Cc1ccc(Cl)cc1 + [H] (hydrogen atom) | 99.4
- C-H: [CH2]CCCc1ccc(Cl)cc1 + [H] (hydrogen atom) | 101.2
- C-C: [CH2]CCC + Clc1cc[c]cc1 | 103.5
- C-H: CCCCc1[c]cc(Cl)cc1 + [H] (hydrogen atom) | 112.6
- C-H: CCCCc1c[c]c(Cl)cc1 + [H] (hydrogen atom) | 114.3

## CCCCc1ccncc1

- C-C: [CH2]CC + [CH2]c1ccncc1 | 78.3
- C-H: CCC[CH]c1ccncc1 + [H] (hydrogen atom) | 88.8
- C-C: [CH2]C (ethyl radical) + [CH2]Cc1ccncc1 | 89.3
- C-C: [CH3] (methyl radical) + [CH2]CCc1ccncc1 | 89.6
- C-H: C[CH]CCc1ccncc1 + [H] (hydrogen atom) | 98.8
- C-H: CC[CH]Cc1ccncc1 + [H] (hydrogen atom) | 99.4
- C-H: [CH2]CCCc1ccncc1 + [H] (hydrogen atom) | 101.2
- C-C: [CH2]CCC + [c]1ccncc1 | 102.8
- C-H: CCCCc1c[c]ncc1 + [H] (hydrogen atom) | 107.2
- C-H: CCCCc1[c]cncc1 + [H] (hydrogen atom) | 113.0